Bond dissociation enthalpy by substituent (calculated, isolated molecules, 298.15 K, machine-learned potential, ±0.6 kcal/mol)

substituent: molecule; product; bond dissociation enthalpy (kcal/mol)
mercapto: NC(S)C(=O)NCCc1ccccc1; [NH2] + O=C([CH]S)NCCc1ccccc1; 79.3
formyl: NC(C=O)C(=O)NCCc1ccccc1; [NH2] + O=C[CH]C(=O)NCCc1ccccc1; 80.2
hydroxymethyl: NC(CO)C(=O)NCCc1ccccc1; [NH2] + O=C([CH]CO)NCCc1ccccc1; 84.7
acetoxy: CC(=O)OC(N)C(=O)NCCc1ccccc1; CC(=O)O[CH]C(=O)NCCc1ccccc1 + [NH2]; 87.2
methylsulfonyl: CS(=O)(=O)C(N)C(=O)NCCc1ccccc1; CS(=O)(=O)[CH]C(=O)NCCc1ccccc1 + [NH2]; 89.0